Enthalpies of homolysis of O=C(OCF)C(O)[N+](=O)[O-], computed (gas phase, 298.15 K, machine-learned potential, ±0.5 kcal/mol)

{"bond": "C-N", "radicals_formed": "O=C([CH]O)OCF + O=[N+][O-]", "enthalpy_of_homolysis_kcal_per_mol": 41.8}
{"bond": "C-C", "radicals_formed": "O=[C]OCF + O=[N+]([O-])[CH]O", "enthalpy_of_homolysis_kcal_per_mol": 75.0}
{"bond": "C-H", "radicals_formed": "O=C(OCF)[C](O)[N+](=O)[O-] + [H]", "enthalpy_of_homolysis_kcal_per_mol": 90.8}
{"bond": "C-O", "radicals_formed": "O=[C]C(O)[N+](=O)[O-] + [O]CF", "enthalpy_of_homolysis_kcal_per_mol": 95.4}
{"bond": "C-O", "radicals_formed": "O=C([CH][N+](=O)[O-])OCF + [OH]", "enthalpy_of_homolysis_kcal_per_mol": 96.3}
{"bond": "C-O", "radicals_formed": "[O]C(=O)C(O)[N+](=O)[O-] + [CH2]F", "enthalpy_of_homolysis_kcal_per_mol": 97.5}
{"bond": "C-H", "radicals_formed": "O=C(O[CH]F)C(O)[N+](=O)[O-] + [H]", "enthalpy_of_homolysis_kcal_per_mol": 102.8}
{"bond": "O-H", "radicals_formed": "[O]C(C(=O)OCF)[N+](=O)[O-] + [H]", "enthalpy_of_homolysis_kcal_per_mol": 111.5}
{"bond": "C-F", "radicals_formed": "[CH2]OC(=O)C(O)[N+](=O)[O-] + [F]", "enthalpy_of_homolysis_kcal_per_mol": 114.6}